## Conformers of O=C(Nc1cn[nH]n1)Nc1occ2c1N[C@@H]1C[C@@H](B(O)O)[C@]21S, calculated (gas phase, atoms numbered as in the SMILES, hydrogens last, ±0.1 kcal/mol)

conformer	shape	relative energy (kcal/mol)
1	O1-C2-N3-C4 179°; C2-N3-C4-C5 -177°; O1-C2-N9-C10 1°; C2-N9-C10-O11 -149°; C17-C18-B19-O20 149°; hydrogen bond N9-H···N8 1.95 Å; hydrogen bond N15-H···O1 2.24 Å	0.00
2	O1-C2-N3-C4 -179°; C2-N3-C4-C5 179°; O1-C2-N9-C10 -1°; C2-N9-C10-O11 136°; C17-C18-B19-O20 14°; hydrogen bond N9-H···N8 1.96 Å	1.68
3	O1-C2-N3-C4 -1°; C2-N3-C4-C5 1°; O1-C2-N9-C10 174°; C2-N9-C10-O11 -87°; C17-C18-B19-O20 -159°	1.77
4	O1-C2-N3-C4 2°; C2-N3-C4-C5 -6°; O1-C2-N9-C10 2°; C2-N9-C10-O11 -143°; C17-C18-B19-O20 21°	3.34